Calculated positions (Å), a relaxed molecule. Atoms in the order of the SMILES, hydrogens last

## O=[N+]([O-])/C=C\C=N\F

Double bonds: O1=N2, C4=C5, C6=N7

Angles: O1–N2–O3 125°, O1–N2–C4 115°, O3–N2–C4 120°, N2–C4–C5 125°, C4–C5–C6 129°, C5–C6–N7 114°, C6–N7–F8 109°

atom x y z
O1 2.499 -1.009 1.483
N2 1.678 -0.627 0.661
O3 1.886 -0.502 -0.537
C4 0.364 -0.310 1.198
C5 -0.676 0.127 0.485
C6 -0.766 0.391 -0.941
N7 -1.915 0.807 -1.325
F8 -1.873 1.026 -2.700
H9 0.330 -0.473 2.262
H10 -1.585 0.316 1.041
H11 0.059 0.254 -1.623